Deprotonation enthalpies, calculated (gas phase, 298.15 K, machine-learned potential, ±0.5 kcal/mol)

NCc1cccnc1Cc1ccccc1:

ion formed: atom | deprotonation enthalpy (kcal/mol)
[NH-]Cc1cccnc1Cc1ccccc1: N | 382.2

C=CCSCCN:

C=CCSCC[NH-]: N | 391.1

N#CCC1C=CCCC1CO:

N#CCC1C=CCCC1C[O-]: O | 360.1
N#C[CH-]C1C=CCCC1CO: C | 365.9

NCc1cc(F)no1:

[NH-]Cc1cc(F)no1: N | 380.1

C=CCC(=O)C(O)c1ccc(OC)cc1:

C=C[CH-]C(=O)C(O)c1ccc(OC)cc1: C | 341.3
C=CCC(=O)[C-](O)c1ccc(OC)cc1: C | 348.8
C=CCC(=O)C([O-])c1ccc(OC)cc1: O | 357.3

CC(=O)OCOCS(C)(=O)=O:

[CH2-]C(=O)OCOCS(C)(=O)=O: C | 352.9
[CH2-]S(=O)(=O)COCOC(C)=O: C | 361.7
CC(=O)OCO[CH-]S(C)(=O)=O: C | 362.0

CC(=O)c1ccnc(C(C)=O)c1:

[CH2-]C(=O)c1ccnc(C(C)=O)c1: C | 352.1
[CH2-]C(=O)c1cc(C(C)=O)ccn1: C | 356.8